Conformers (calculated, gas phase, atoms numbered as in the SMILES, hydrogens last, ±0.4 kJ/mol)

CN(C)[C@@H]1CCN(N)C(=O)C1:

conformer: shape | energy above the lowest (kJ/mol)
- 1: C1-N2-C4-C5 -64°; C6-N7-N8-H23 136° | 0.0
- 2: C1-N2-C4-C5 50°; C6-N7-N8-H23 139° | 2.1
- 3: C1-N2-C4-C5 77°; C6-N7-N8-H23 108° | 9.9
- 4: C1-N2-C4-C5 178°; C6-N7-N8-H23 119° | 12.6
- 5: C1-N2-C4-C5 65°; C6-N7-N8-H23 -131° | 15.9

COC(=O)CC(=O)c1cccc(C(C)(C)C)c1:

- 1: C1-O2-C3-O4 -1°; O2-C3-C5-C6 -52°; C3-C5-C6-O7 121°; C5-C6-C8-C9 174°; C11-C12-C13-C14 122° | 0.0
- 2: C1-O2-C3-O4 -1°; O2-C3-C5-C6 -51°; C3-C5-C6-O7 120°; C5-C6-C8-C9 173°; C11-C12-C13-C14 58° | 1.2
- 3: C1-O2-C3-O4 -1°; O2-C3-C5-C6 -51°; C3-C5-C6-O7 122°; C5-C6-C8-C9 170°; C11-C12-C13-C14 178° | 1.2
- 4: C1-O2-C3-O4 -1°; O2-C3-C5-C6 -47°; C3-C5-C6-O7 120°; C5-C6-C8-C9 -8°; C11-C12-C13-C14 0° | 2.6
- 5: C1-O2-C3-O4 4°; O2-C3-C5-C6 84°; C3-C5-C6-O7 -1°; C5-C6-C8-C9 0°; C11-C12-C13-C14 0° | 3.8

CP(C)/N=C/C=C/C1CC1:

- 1: C1-P2-N4-C5 131°; N4-C5-C6-C7 180°; C6-C7-C8-C9 146° | 0.0
- 2: C1-P2-N4-C5 130°; N4-C5-C6-C7 -180°; C6-C7-C8-C9 -35° | 6.2
- 3: C1-P2-N4-C5 130°; N4-C5-C6-C7 180°; C6-C7-C8-C9 -13° | 6.4
- 4: C1-P2-N4-C5 124°; N4-C5-C6-C7 -2°; C6-C7-C8-C9 146° | 9.7